A relaxed molecule, calculated positions (Å). Atoms in the order of the SMILES, hydrogens last

FC(F)[C@@H]1CCN1

{"atoms": ["F", "C", "F", "C", "C", "C", "N", "H", "H", "H", "H", "H", "H", "H"],
 "positions": [[1.494, 0.694, -2.061], [1.224, -0.334, -1.212], [1.159, -1.466, -1.962], [-0.091, -0.097, -0.532], [-0.169, 1.052, 0.487], [-0.917, 0.051, 1.387], [-0.361, -1.047, 0.562], [2.051, -0.438, -0.512], [-0.873, -0.039, -1.294], [0.812, 1.309, 0.882], [-0.69, 1.953, 0.181], [-2.001, 0.158, 1.298], [-0.641, 0.007, 2.438], [-0.995, -1.8, 0.337]]}

Bonds of each atom but hydrogen, with their lengths:
F1: C2 1.360
C2: F1 1.360, F3 1.359, C4 1.499, H8 1.088
F3: C2 1.359
C4: C2 1.499, C5 1.538, N7 1.474, H9 1.093
C5: C4 1.538, C6 1.540, H10 1.088, H11 1.085
C6: C5 1.540, N7 1.482, H12 1.093, H13 1.088
N7: C4 1.474, C6 1.482, H14 1.010

Angles: F1–C2–F3 107°, F1–C2–C4 110°, F3–C2–C4 110°, C2–C4–C5 118°, C2–C4–N7 113°, C5–C4–N7 89°, C4–C5–C6 86°, C5–C6–N7 89°, C4–N7–C6 90°